**Geometry, computed (gas phase, Å, at the energy minimum)**

30
C13H15NO
C -1.2943 1.8955 -0.4447
C 2.1239 -0.7672 -0.2399
H -3.7646 2.8975 -1.1019
C 3.0881 -1.7779 -0.1802
C 1.5385 -1.1779 2.0606
N -0.2201 0.9269 -0.3376
C 1.3450 -0.4714 0.8746
H 2.6316 -2.7399 3.0398
H -2.3623 -0.6109 -0.9986
C -3.6902 2.4652 -0.1016
C -3.0779 0.2113 -1.0177
H -1.0496 2.7249 0.2168
H -3.4166 3.2609 0.5909
H -1.3077 2.2689 -1.4708
O -0.0490 1.1532 1.9060
H -2.5941 0.9470 0.9379
H 0.9392 -0.9143 2.9199
C 0.3015 0.6043 0.8734
H -0.0362 0.3165 -1.1120
C 3.8983 -2.0642 -1.3243
C 2.4875 -2.1895 2.1213
H 2.0259 -0.2004 -1.1556
H -4.0497 -0.1928 -0.7363
H 5.1865 -2.5085 -3.1379
H -4.6782 2.1000 0.1759
C -2.6678 1.3377 -0.0793
H 4.0048 -3.2755 1.0498
C 3.2603 -2.4938 1.0078
H -3.1538 0.5756 -2.0451
C 4.5813 -2.3013 -2.2908
SMILES: C#Cc1cccc(C(=O)NCC(C)C)c1

21
C6H10N2O3
H -2.9266 2.2965 -0.6497
C 1.6590 -1.5543 0.6001
C 0.2267 -1.2063 0.3160
H -1.6168 3.4500 -0.9811
H 1.6158 0.4662 -0.8886
N -1.3034 0.6457 0.3462
O 0.2063 1.4451 -1.1376
N -0.3169 -0.0585 1.0825
C 2.7316 -1.0441 -0.3515
H -0.1192 -1.2753 -0.7069
H -2.0937 0.9188 0.9065
C -0.7866 -1.4341 1.3618
O 2.4964 0.0675 -1.0414
H 1.7762 -2.6363 0.6283
H -1.7940 -1.6683 1.0500
H -0.4804 -1.8111 2.3260
C -1.9674 2.4332 -1.1433
C -0.9114 1.4856 -0.6467
H -2.0883 2.2876 -2.2135
O 3.7791 -1.6273 -0.4508
H 1.9134 -1.1805 1.5936
SMILES: CC(=O)N[N@@]1C[C@@H]1CC(=O)O

43
C16H20N6O
N -0.5215 -3.8072 -0.5754
N 2.1691 2.1956 2.5227
O -0.6561 0.2089 -1.7956
C -0.1368 -5.0550 -5.2865
H -2.4708 1.8044 -0.0478
C -0.7022 -0.2160 -0.6567
C -1.4025 2.9184 1.4671
N 1.2430 3.9217 4.0137
H -1.2555 0.1716 1.3715
H 3.2614 3.4390 3.7840
H 1.2351 0.0299 1.2358
H 2.5520 1.4591 3.0991
C 2.3527 3.4895 3.1878
N -0.1902 -6.1557 -3.1360
H -0.7283 -1.8402 0.6058
C 0.0309 4.0738 3.1993
C -0.3159 -4.9252 -2.5684
H -1.9028 3.8621 1.2407
C -0.5613 -2.6210 -1.2440
H 2.5018 4.2584 2.4288
C -1.4405 1.9985 0.2537
C 0.7689 1.8937 2.2056
H -0.0775 5.1211 2.9081
C -0.2628 -3.8189 -4.7251
C 0.7141 0.9620 1.0021
C -0.7283 0.6858 0.5600
H -0.2915 -2.9180 -5.3228
C -0.1050 -6.1978 -4.4413
H 0.2613 1.3980 3.0501
H -0.5236 -1.5635 -3.1075
H -0.8304 3.8258 3.8225
H 1.0818 3.2367 4.7399
C -0.4848 -2.5207 -2.6136
H -1.9613 2.4578 2.2891
H -0.0604 -5.1820 -6.3564
C 0.0202 3.1931 1.9389
H 0.5570 3.7088 1.1347
H 1.2553 1.4346 0.1795
H -0.9446 2.4673 -0.5975
N -0.6888 -1.5553 -0.3596
C -0.3558 -3.7275 -3.3126
N -0.4024 -4.9305 -1.2098
H -0.0032 -7.1811 -4.8837
SMILES: O=C(Nc1cc2cccnc2nn1)[C@@H]1CC[C@H]2CNCN[C@@H]2C1

26
C11H13NO
H 2.7517 2.1227 1.7028
C -0.4353 -0.0466 1.7898
H 0.3941 1.6965 -2.2016
H -2.9748 0.2228 -1.9425
C -2.2272 -0.5265 -1.6928
H -1.3252 -0.6622 1.8201
H -0.5114 -2.0280 0.1006
C 1.8549 1.5201 1.7253
H 2.4811 0.2685 0.1005
C 0.8577 1.7900 2.6579
C 0.2948 -0.9298 -1.6013
C -0.8404 0.0287 -1.8267
O 1.2780 -3.4894 -0.0046
N 1.5625 -2.3210 -0.0878
C 1.7018 0.4776 0.8205
H -1.4280 2.0020 -2.2767
H 0.1800 -1.8052 -2.2468
C -0.6123 1.3100 -2.1189
C 0.5508 -0.3116 0.8435
H 1.2428 -0.4534 -1.8521
H -2.4182 -0.8680 -0.6736
H 0.9757 2.6054 3.3571
C 0.3630 -1.4244 -0.1469
H -1.0642 1.2053 3.4138
H -2.3641 -1.3876 -2.3492
C -0.2877 1.0042 2.6896
SMILES: C=C(C)C[C@@H](N=O)c1ccccc1

27
C11H12ClFO2
H -2.3548 0.8215 -4.4932
C -2.2478 1.3960 -3.5817
H 1.3268 -0.9912 4.2942
H 1.3034 1.7383 0.8085
C 0.1497 -0.8132 1.0969
H -1.4816 0.5547 0.8127
H 2.3674 -3.4018 0.9319
C 0.6047 2.1027 0.0576
C 1.7876 -2.5864 1.3380
C 0.3116 -0.5046 2.4457
H -0.1759 2.6772 0.5552
C -1.2204 0.7330 -2.6963
H -1.9716 2.4243 -3.7915
H 1.1386 2.7588 -0.6263
H -1.3464 -0.7004 -0.4192
H -0.2627 0.3028 2.8809
C 0.8968 -1.8615 0.5562
H 0.7623 0.3831 -1.2338
F 2.7776 -2.9443 3.4371
C 1.1969 -1.2193 3.2470
C -0.7748 -0.0216 0.2135
O -0.7476 -0.3520 -2.9199
H 0.7751 -2.1159 -0.4892
C 0.0005 0.9368 -0.6859
O -0.9117 1.5089 -1.6558
C 1.9198 -2.2472 2.6728
Cl -3.8235 1.4213 -2.7554
SMILES: C[C@@H](Cc1ccc(F)cc1)OC(=O)CCl